Computed conformers (isolated molecules, atoms numbered as in the SMILES, hydrogens last, ±0.004 eV)

FC(F)[C@H]1C=CC1

| conformer | shape | ΔE (eV) |
| --- | --- | --- |
| 1 | F1-C2-C4-C5 -171° | 0.000 |
| 2 | F1-C2-C4-C5 -48° | 0.037 |

F[C@H]1C=C(c2ccco2)C1

| conformer | shape | ΔE (eV) |
| --- | --- | --- |
| 1 | C3-C4-C5-C6 179° | 0.000 |
| 2 | C3-C4-C5-C6 1° | 0.042 |

FCC1=C[C@H](c2ccc(C(F)(F)F)cc2)C1

| conformer | shape | ΔE (eV) |
| --- | --- | --- |
| 1 | F1-C2-C3-C4 125°; C4-C5-C6-C7 -45°; C8-C9-C10-F11 -152° | 0.000 |
| 2 | F1-C2-C3-C4 1°; C4-C5-C6-C7 -33°; C8-C9-C10-F11 -116° | 0.006 |
| 3 | F1-C2-C3-C4 -126°; C4-C5-C6-C7 -37°; C8-C9-C10-F11 -71° | 0.012 |
| 4 | F1-C2-C3-C4 -122°; C4-C5-C6-C7 136°; C8-C9-C10-F11 -98° | 0.013 |